# Geometry, calculated (isolated molecules, Å, at the energy minimum)

15
C5H5BrFNO2
F -0.951 1.184 -2.360
Br 1.541 -1.224 -1.551
H 0.790 -0.666 2.653
C -0.089 -1.070 -0.501
C 0.138 0.659 1.150
H -0.834 -1.658 -1.020
C -0.495 0.373 -0.205
C 0.246 -1.650 0.869
H -1.576 0.368 -0.031
O 0.300 1.732 1.668
C -0.204 1.446 -1.224
H 0.846 1.464 -1.504
N 0.451 -0.567 1.709
H -0.498 2.416 -0.829
O 0.335 -2.806 1.176

Structure: O=C1NC(=O)[C@H](Br)[C@@H]1CF

16
C5H6BrNO3
C -0.024 -0.458 -0.317
O 0.760 -2.567 0.543
C -0.374 1.900 -0.706
N 0.889 1.691 -0.172
H 1.560 -2.103 0.812
H -1.734 0.381 -1.447
H 1.553 2.437 -0.035
O -0.783 2.931 -1.161
C 1.149 0.378 0.165
Br -2.356 0.790 0.910
C -1.117 0.575 -0.578
C -0.295 -1.636 0.613
H -0.447 -1.277 1.633
O 2.143 -0.018 0.725
H -1.201 -2.151 0.299
H 0.277 -0.873 -1.284

Structure: O=C1NC(=O)[C@H](Br)[C@@H]1CO

16
C5H6ClNO3
H -2.133 1.221 -0.137
H -0.966 -1.294 -0.644
H -0.466 0.665 1.566
C 1.225 0.571 0.294
Cl -1.537 -1.837 1.557
C -0.270 0.394 0.527
C -1.073 1.288 -0.389
C -0.507 -1.101 0.323
H 2.778 -0.840 0.129
H -0.735 2.317 -0.257
N 1.787 -0.690 0.230
H -1.136 1.499 -2.332
O 1.825 1.610 0.207
O -0.834 0.834 -1.713
C 0.883 -1.735 0.310
O 1.159 -2.902 0.329

Structure: O=C1NC(=O)[C@@H](CO)[C@@H]1Cl

16
C5H6ClNO3
H 0.033 1.485 1.662
Cl 0.806 2.315 -0.630
C 0.744 -0.458 -0.196
O 0.028 0.554 1.899
C 0.227 0.697 -1.057
N -1.558 -0.704 -0.588
O -0.455 -2.535 0.261
O -2.107 1.440 -1.234
H -2.495 -1.067 -0.509
H 0.496 0.548 -2.101
C -0.450 -1.402 -0.138
H 1.996 0.561 1.231
C 1.109 -0.072 1.238
C -1.297 0.597 -0.972
H 1.334 -0.985 1.786
H 1.589 -0.971 -0.651

Structure: O=C1NC(=O)[C@H](CO)[C@@H]1Cl